## Reaction thermochemistry, computed (isolated molecules, 298.15 K, ±0.03 eV)

reaction: type, ΔH (eV), Gibbs energy of reaction (eV), log10 K
COC(CC=O)C(=O)O + CO ⇌ COC(=O)C(CC=O)OC + O: esterification with methanol, -0.183, -0.135, 2.3
COC(CC=O)C(=O)O + ClCl ⇌ COC(Cl)(CC=O)C(=O)O + Cl: chlorination of a saturated carbon, -1.214, -1.174, 19.8
COC(CC=O)C(=O)O + CN ⇌ CNC(=O)C(CC=O)OC + O: condensation of the acid with methylamine, -0.443, -0.425, 7.2
COC(CC=O)C(=O)O + ClCl ⇌ O=CCC(OCCl)C(=O)O + Cl: chlorination of a saturated carbon, -1.376, -1.338, 22.6
COC(CC=O)C(=O)O + O ⇌ COC(CC(O)O)C(=O)O: hydration of the carbonyl group, -0.411, 0.103, -1.7
COC(CC=O)C(=O)O + C ⇌ COC(C)CC=O + O=CO: exchange of groups with methane, 0.294, 0.195, -3.3
COC(CC=O)C(=O)O + OO ⇌ COC(CC(=O)O)C(=O)O + O: oxidation of the C(=O)-H group with hydrogen peroxide, -3.794, -3.712, 62.7
COC(CC=O)C(=O)O + CN ⇌ CN=CCC(OC)C(=O)O + O: imine formation with methylamine, -0.221, -0.163, 2.8
COC(CCN)C(=O)O + C ⇌ CCC(OC)C(=O)O + CN: exchange of groups with methane, 0.241, 0.089, -1.5
COC(CCN)C(=O)O + ClCl ⇌ COC(Cl)(CCN)C(=O)O + Cl: chlorination of a saturated carbon, -1.301, -1.280, 21.6
COC(CCN)C(=O)O + CN ⇌ CNC(=O)C(CCN)OC + O: condensation of the acid with methylamine, -0.374, -0.417, 7.1
COC(CCN)C(=O)O ⇌ COCCCN + O=C=O: loss of carbon dioxide, -0.249, -0.788, 13.3
COC(CCN)C(=O)O + ClCl ⇌ COC(CC(N)Cl)C(=O)O + Cl: chlorination of a saturated carbon, -1.513, -1.519, 25.7
COC(CCN)C(=O)O + CO ⇌ COC(=O)C(CCN)OC + O: esterification with methanol, -0.196, -0.205, 3.5
COC(CCN)C(=O)O + C ⇌ CC(=O)O + COCCCN: exchange of groups with methane, 0.145, -0.047, 0.8
COCC(N)C(=O)O + ClCl ⇌ COC(Cl)C(N)C(=O)O + Cl: chlorination of a saturated carbon, -1.473, -1.434, 24.2
COCC(N)C(=O)O ⇌ COCCN + O=C=O: loss of carbon dioxide, -0.194, -0.670, 11.3
COCC(N)C(=O)O + C ⇌ CCOC + NCC(=O)O: exchange of groups with methane, 0.234, 0.104, -1.8
COCC(N)C(=O)O + CO ⇌ COCC(N)C(=O)OC + O: esterification with methanol, -0.193, -0.159, 2.7
COCC(N)C(=O)O + CN ⇌ CNC(=O)C(N)COC + O: condensation of the acid with methylamine, -0.376, -0.357, 6.0
COCC(N)C(=O)O + ClCl ⇌ COCC(N)(Cl)C(=O)O + Cl: chlorination of a saturated carbon, -1.314, -1.268, 21.4
COCC(N)C(=O)O + C ⇌ CC(N)C(=O)O + COC: exchange of groups with methane, 0.272, 0.179, -3.0
CP(C)CCC(=O)O + ClCl ⇌ CP(CCl)CCC(=O)O + Cl: chlorination of a saturated carbon, -1.190, -1.149, 19.4
CP(C)CCC(=O)O + C ⇌ CC(=O)O + CCP(C)C: exchange of groups with methane, 0.114, 0.010, -0.2
CP(C)CCC(=O)O ⇌ CCP(C)C + O=C=O: loss of carbon dioxide, -0.280, -0.731, 12.4
CP(C)CCC(=O)O + C ⇌ CCCP(C)C + O=CO: exchange of groups with methane, 0.430, 0.347, -5.9
CP(C)CCC(=O)O + CO ⇌ COC(=O)CCP(C)C + O: esterification with methanol, -0.208, -0.154, 2.6
CP(C)CCC(=O)O + CN ⇌ CNC(=O)CCP(C)C + O: condensation of the acid with methylamine, -0.259, -0.209, 3.5
CP(C)CCC(=O)O + ClCl ⇌ CP(C)C(Cl)CC(=O)O + Cl: chlorination of a saturated carbon, -1.275, -1.232, 20.8
N#CCC(N)C(=O)O + O ⇌ NC(=O)CC(N)C(=O)O: addition of water to the C≡N bond, -0.935, -0.409, 6.9
N#CCC(N)C(=O)O + ClCl ⇌ N#CCC(N)(Cl)C(=O)O + Cl: chlorination of a saturated carbon, -1.293, -1.261, 21.3
N#CCC(N)C(=O)O + C ⇌ CC(=O)O + N#CCCN: exchange of groups with methane, 0.120, -0.005, 0.1
N#CCC(N)C(=O)O + CN ⇌ CNC(=O)C(N)CC#N + O: condensation of the acid with methylamine, -0.445, -0.426, 7.2
N#CCC(N)C(=O)O ⇌ N#CCCN + O=C=O: loss of carbon dioxide, -0.274, -0.746, 12.6
N#CCC(N)C(=O)O + CO ⇌ COC(=O)C(N)CC#N + O: esterification with methanol, -0.223, -0.187, 3.2
N#CCC(N)C(=O)O + C ⇌ CC#N + CC(N)C(=O)O: exchange of groups with methane, 0.027, -0.046, 0.8
N#CCC(N)C(=O)O + ClCl ⇌ N#CC(Cl)C(N)C(=O)O + Cl: chlorination of a saturated carbon, -1.043, -1.006, 17.0
NC(CCl)C(=O)O + C ⇌ CC(N)C(=O)O + CCl: exchange of groups with methane, 0.166, 0.075, -1.3
NC(CCl)C(=O)O + O ⇌ NC(CO)C(=O)O + Cl: exchange of chlorine for hydroxyl, 0.153, 0.177, -3.0
NC(CCl)C(=O)O + CO ⇌ COC(=O)C(N)CCl + O: esterification with methanol, -0.231, -0.203, 3.4
NC(CCl)C(=O)O + ClCl ⇌ NC(C(=O)O)C(Cl)Cl + Cl: chlorination of a saturated carbon, -1.177, -1.150, 19.4
NC(CCl)C(=O)O + ClCl ⇌ NC(Cl)(CCl)C(=O)O + Cl: chlorination of a saturated carbon, -1.311, -1.286, 21.7
NC(CCl)C(=O)O ⇌ NCCCl + O=C=O: loss of carbon dioxide, -0.254, -0.736, 12.4
NC(CCl)C(=O)O + CN ⇌ CNC(=O)C(N)CCl + O: condensation of the acid with methylamine, -0.416, -0.398, 6.7
NC(CCl)C(=O)O ⇌ C=C(N)C(=O)O + Cl: loss of hydrogen chloride, 0.325, -0.142, 2.4
NC(CF)C(=O)O + CO ⇌ COC(=O)C(N)CF + O: esterification with methanol, -0.223, -0.173, 2.9
NC(CF)C(=O)O ⇌ NCCF + O=C=O: loss of carbon dioxide, -0.260, -0.715, 12.1
NC(CF)C(=O)O + C ⇌ CC(N)CF + O=CO: exchange of groups with methane, 0.309, 0.237, -4.0
NC(CF)C(=O)O + ClCl ⇌ NC(Cl)(CF)C(=O)O + Cl: chlorination of a saturated carbon, -1.319, -1.271, 21.5
NC(CF)C(=O)O + CN ⇌ CNC(=O)C(N)CF + O: condensation of the acid with methylamine, -0.405, -0.371, 6.3
NC(CF)C(=O)O + C ⇌ CC(=O)O + NCCF: exchange of groups with methane, 0.134, 0.026, -0.4
NC(CF)C(=O)O + ClCl ⇌ NC(C(=O)O)C(F)Cl + Cl: chlorination of a saturated carbon, -1.246, -1.215, 20.5
O=C(O)C(CF)C(=O)O + C ⇌ CC(C(=O)O)C(=O)O + CF: exchange of groups with methane, 0.177, 0.117, -2.0
O=C(O)C(CF)C(=O)O + C ⇌ CCF + O=C(O)CC(=O)O: exchange of groups with methane, 0.043, -0.068, 1.1
O=C(O)C(CF)C(=O)O + CO ⇌ COC(=O)C(CF)C(=O)O + O: esterification with methanol, -0.240, -0.219, 3.7
O=C(O)C(CF)C(=O)O + CN ⇌ CNC(=O)C(CF)C(=O)O + O: condensation of the acid with methylamine, -0.520, -0.468, 7.9
O=C(O)C(CF)C(=O)O + ClCl ⇌ O=C(O)C(C(=O)O)C(F)Cl + Cl: chlorination of a saturated carbon, -1.223, -1.222, 20.7
O=C(O)C(CF)C(=O)O + ClCl ⇌ O=C(O)C(Cl)(CF)C(=O)O + Cl: chlorination of a saturated carbon, -0.946, -0.934, 15.8
O=C(O)C(CF)C(=O)O ⇌ O=C(O)CCF + O=C=O: loss of carbon dioxide, -0.462, -0.969, 16.4
O=C(O)C(CO)C(=O)O + C ⇌ CC(CO)C(=O)O + O=CO: exchange of groups with methane, 0.250, 0.113, -1.9
O=C(O)C(CO)C(=O)O + ClCl ⇌ O=C(O)C(C(=O)O)C(O)Cl + Cl: chlorination of a saturated carbon, -1.431, -1.411, 23.8
O=C(O)C(CO)C(=O)O ⇌ O=C(O)CCO + O=C=O: loss of carbon dioxide, -0.429, -0.949, 16.0
O=C(O)C(CO)C(=O)O ⇌ O=CC(C(=O)O)C(=O)O + [H][H]: loss of hydrogen from the alcohol, 0.909, 0.513, -8.7
O=C(O)C(CO)C(=O)O + CN ⇌ CNC(=O)C(CO)C(=O)O + O: condensation of the acid with methylamine, -0.547, -0.523, 8.8
O=C(O)C(CO)C(=O)O + ClCl ⇌ O=C(O)C(Cl)(CO)C(=O)O + Cl: chlorination of a saturated carbon, -1.011, -1.020, 17.2
O=C(O)C(CO)C(=O)O ⇌ C=C(C(=O)O)C(=O)O + O: loss of water, 0.331, -0.188, 3.2
O=C(O)C(CO)C(=O)O + C ⇌ CC(C(=O)O)C(=O)O + CO: exchange of groups with methane, 0.326, 0.186, -3.1
O=C(O)CCC(F)(F)F + CO ⇌ COC(=O)CCC(F)(F)F + O: esterification with methanol, -0.219, -0.166, 2.8
O=C(O)CCC(F)(F)F + CN ⇌ CNC(=O)CCC(F)(F)F + O: condensation of the acid with methylamine, -0.285, -0.270, 4.6
O=C(O)CCC(F)(F)F + C ⇌ CCCC(F)(F)F + O=CO: exchange of groups with methane, 0.391, 0.310, -5.2
O=C(O)CCC(F)(F)F + ClCl ⇌ O=C(O)CC(Cl)C(F)(F)F + Cl: chlorination of a saturated carbon, -1.038, -1.002, 16.9
O=C(O)CCC(F)(F)F ⇌ CCC(F)(F)F + O=C=O: loss of carbon dioxide, -0.331, -0.783, 13.2
O=C(O)CCC(F)(F)F + ClCl ⇌ O=C(O)C(Cl)CC(F)(F)F + Cl: chlorination of a saturated carbon, -0.962, -0.922, 15.6
O=C(O)CCC(F)(F)F + C ⇌ CC(F)(F)F + CCC(=O)O: exchange of groups with methane, 0.049, -0.020, 0.3
O=C(O)CCCC(=O)O + ClCl ⇌ O=C(O)CC(Cl)CC(=O)O + Cl: chlorination of a saturated carbon, -1.226, -1.221, 20.6
O=C(O)CCCC(=O)O + C ⇌ CCCCC(=O)O + O=CO: exchange of groups with methane, 0.458, 0.343, -5.8
O=C(O)CCCC(=O)O + ClCl ⇌ O=C(O)CCC(Cl)C(=O)O + Cl: chlorination of a saturated carbon, -1.080, -1.055, 17.8
O=C(O)CCCC(=O)O ⇌ CCCC(=O)O + O=C=O: loss of carbon dioxide, -0.254, -0.740, 12.5
O=C(O)CCCC(=O)O + CO ⇌ COC(=O)CCCC(=O)O + O: esterification with methanol, -0.184, -0.157, 2.7
O=C(O)CCCC(=O)O + CN ⇌ CNC(=O)CCCC(=O)O + O: condensation of the acid with methylamine, -0.291, -0.230, 3.9
O=C(O)CCCC(=O)O + C ⇌ CC(=O)O + CCCC(=O)O: exchange of groups with methane, 0.140, 0.001, -0.0
O=CCC(Cl)C(=O)O + ClCl ⇌ O=CCC(Cl)(Cl)C(=O)O + Cl: chlorination of a saturated carbon, -0.961, -0.911, 15.4
O=CCC(Cl)C(=O)O + CN ⇌ CNC(=O)C(Cl)CC=O + O: condensation of the acid with methylamine, -0.387, -0.365, 6.2
O=CCC(Cl)C(=O)O + O ⇌ O=CCC(O)C(=O)O + Cl: exchange of chlorine for hydroxyl, 0.023, 0.065, -1.1
O=CCC(Cl)C(=O)O + O ⇌ O=C(O)C(Cl)CC(O)O: hydration of the carbonyl group, -0.359, 0.169, -2.9
O=CCC(Cl)C(=O)O + [H][H] ⇌ O=C(O)C(Cl)CCO: hydrogenation of the C=O bond, -0.749, -0.381, 6.4
O=CCC(Cl)C(=O)O + CN ⇌ CN=CCC(Cl)C(=O)O + O: imine formation with methylamine, -0.275, -0.211, 3.6
O=CCC(Cl)C(=O)O + OO ⇌ O=C(O)CC(Cl)C(=O)O + O: oxidation of the C(=O)-H group with hydrogen peroxide, -3.783, -3.733, 63.1
O=CCC(Cl)C(=O)O + C ⇌ C=O + CCC(Cl)C(=O)O: exchange of groups with methane, 0.444, 0.387, -6.5